## Geometry and vibrations, computed (isolated molecules, Å, at the energy minimum)

### CC(=O)C[C@@H](c1ccccc1)C1CCC1, C14H18O

33
CC(=O)C[C@@H](c1ccccc1)C1CCC1 C14H18O
H -2.86 -2.28 -2.88
H 2.04 -0.17 3.81
C -0.04 0.86 0.22
H -1.54 0.35 -2.75
H -2.50 -0.30 -1.41
C -0.62 2.99 1.22
H -1.33 -1.95 -3.71
H -1.61 1.13 1.65
C 2.13 -0.33 2.74
C 1.18 2.86 -0.36
H 1.60 0.93 -1.17
H 0.45 -0.90 -1.92
C -0.83 1.62 1.08
H -1.17 -0.88 0.65
H 0.55 4.68 0.60
C -0.26 -0.63 0.10
H -0.28 -3.27 -1.86
H 2.17 0.62 2.21
C -0.99 -2.49 -1.61
H 3.05 -0.87 2.51
O 0.04 -1.46 2.97
C 0.97 1.50 -0.50
H -1.62 -2.83 -0.78
C -1.85 -1.90 -2.75
C -1.68 -0.51 -2.10
C 0.39 3.61 0.49
H 1.83 -1.18 0.27
H -1.25 3.56 1.89
C 0.89 -1.42 0.76
H 0.69 -2.49 0.65
C -0.46 -1.07 -1.34
C 0.94 -1.11 2.24
H 1.97 3.34 -0.93

Vibrational wavenumbers, cm⁻¹: 30, 39, 51, 56, 87, 103, 140, 164, 180, 212, 262, 321, 365, 405, 410, 416, 516, 546, 586, 608, 628, 658, 712, 762, 778, 790, 800, 846, 860, 908, 922, 934, 939, 964, 977, 988, 994, 1006, 1018, 1036, 1049, 1054, 1084, 1096, 1123, 1160, 1171, 1180, 1201, 1204, 1225, 1229, 1251, 1258, 1262, 1273, 1289, 1301, 1313, 1348, 1354, 1372, 1394, 1408, 1469, 1481, 1482, 1483, 1488, 1490, 1516, 1532, 1631, 1652, 1770, 3030, 3034, 3040, 3046, 3051, 3057, 3068, 3097, 3104, 3112, 3118, 3133, 3161, 3169, 3175, 3186, 3195, 3207
Zero-point energy: 751 kJ/mol
Entropy at 298.15 K (vibrations below 60 cm^-1 counted as 60): 510.9 J/(mol K)
Rotational constants (GHz): 0.701, 0.503, 0.347

### COc1ccc2cc(SC[Si](C)(C)C)nnc2n1, C12H17N3OSSi

35
COc1ccc2cc(SC[Si](C)(C)C)nnc2n1 C12H17N3OSSi
C 3.35 2.78 0.06
H 4.68 2.55 2.33
C 0.45 -0.88 -1.14
H 2.35 2.19 -3.13
H -2.54 -2.79 2.61
O 4.12 3.69 0.68
C 3.23 2.97 -1.36
C -4.15 -2.08 -1.00
H -3.56 -3.88 1.67
H -1.65 -0.08 1.40
S -0.57 -2.11 -1.86
H -1.62 -3.88 -0.75
C 1.01 0.09 -1.96
H -5.05 -1.55 -0.67
H 3.75 3.80 -1.81
H 3.28 3.60 2.58
C 2.48 2.10 -2.06
H 0.82 0.10 -3.03
C -2.42 -0.18 0.63
H -2.06 0.33 -0.26
C -1.30 -2.89 -0.40
Si -2.80 -1.97 0.28
N 0.67 -0.92 0.19
H -4.22 -2.36 2.27
H -3.83 -1.64 -1.94
H -4.43 -3.12 -1.19
C -3.33 -2.83 1.85
H 4.91 4.33 2.41
C 1.82 1.04 -1.36
C 2.01 0.95 0.04
N 2.78 1.84 0.74
C 4.25 3.53 2.09
H -0.52 -3.04 0.34
N 1.43 -0.02 0.77
H -3.32 0.33 0.97

Vibrational wavenumbers, cm⁻¹: 20, 28, 32, 71, 112, 122, 139, 150, 155, 165, 176, 184, 190, 206, 211, 218, 226, 234, 258, 313, 361, 382, 418, 429, 475, 511, 548, 581, 589, 604, 640, 660, 668, 679, 703, 708, 718, 757, 769, 775, 801, 817, 838, 844, 865, 871, 882, 907, 967, 988, 995, 1054, 1091, 1115, 1129, 1160, 1175, 1185, 1218, 1238, 1286, 1287, 1294, 1304, 1326, 1369, 1400, 1409, 1456, 1459, 1461, 1462, 1468, 1471, 1478, 1493, 1501, 1507, 1509, 1586, 1623, 1671, 3026, 3026, 3027, 3047, 3062, 3104, 3107, 3109, 3111, 3112, 3122, 3124, 3144, 3178, 3179, 3188, 3221
Zero-point energy: 718 kJ/mol
Entropy at 298.15 K (vibrations below 60 cm^-1 counted as 60): 601.6 J/(mol K)
Rotational constants (GHz): 0.810, 0.158, 0.144

### N#CC[C@@H](N)C(F)(F)F, C4H5F3N2

14
N#CC[C@@H](N)C(F)(F)F C4H5F3N2
N -0.80 1.30 0.43
C 0.34 0.41 0.35
C -0.44 -0.28 -1.91
F 1.26 -1.65 1.06
F -0.86 -1.62 0.66
N -1.37 -0.60 -2.53
H 1.50 -0.58 -1.19
C 0.16 -0.89 1.12
C 0.70 0.16 -1.11
H -1.62 0.87 0.02
H 1.06 1.09 -1.54
H -1.02 1.53 1.39
F -0.08 -0.64 2.41
H 1.19 0.90 0.82

Vibrational wavenumbers, cm⁻¹: 50, 89, 148, 220, 246, 317, 333, 367, 397, 438, 533, 566, 623, 737, 792, 858, 891, 964, 1018, 1157, 1174, 1202, 1225, 1261, 1328, 1369, 1406, 1421, 1473, 1674, 2303, 3080, 3088, 3137, 3509, 3604
Zero-point energy: 257 kJ/mol
Entropy at 298.15 K (vibrations below 60 cm^-1 counted as 60): 386.6 J/(mol K)
Rotational constants (GHz): 2.607, 1.229, 1.130

### CCO[C@@]1(S(N)(=O)=O)CCc2c(OC)nc(C)nc2[C@@H]1S, C12H19N3O4S2

40
CCO[C@@]1(S(N)(=O)=O)CCc2c(OC)nc(C)nc2[C@@H]1S C12H19N3O4S2
C -1.64 0.48 -2.25
O 1.45 1.71 -0.31
O -1.35 0.09 -3.49
C -2.13 0.65 -4.55
H 1.86 -2.01 -0.48
S -0.44 1.04 2.68
H -4.94 2.13 -0.69
H 1.08 -0.36 -2.02
N -2.17 1.28 0.27
C 0.31 -0.94 -1.51
S 2.17 0.73 0.44
C -1.16 0.42 0.04
H 1.90 1.84 2.31
C 2.52 -2.17 2.02
H -1.73 0.22 -5.46
H 2.16 -3.08 1.54
H 3.22 0.81 2.38
H -0.94 -1.00 1.59
H 3.75 -3.20 3.43
H 3.35 -1.54 3.90
H -3.95 3.46 -1.28
H -3.18 0.40 -4.42
C -3.99 2.65 -0.55
C 0.88 -1.59 -0.26
C 0.99 -0.62 0.91
H -2.03 1.73 -4.56
O 1.46 -1.21 2.10
H 2.13 -2.81 4.03
H -3.95 3.04 0.46
H -1.40 1.80 2.14
H 0.01 -1.72 -2.22
C -2.86 1.70 -0.79
C -0.41 -0.10 1.25
O 3.31 0.06 -0.12
N -2.64 1.33 -2.06
C 2.96 -2.45 3.43
N 2.68 1.44 1.81
H 0.23 -2.40 0.08
H 3.34 -1.77 1.42
C -0.85 -0.04 -1.22

Vibrational wavenumbers, cm⁻¹: 28, 37, 44, 58, 64, 88, 116, 129, 145, 171, 176, 180, 190, 211, 220, 238, 245, 249, 274, 277, 292, 301, 320, 323, 349, 356, 402, 417, 454, 464, 486, 508, 549, 568, 597, 630, 637, 657, 675, 724, 747, 766, 800, 819, 832, 861, 885, 905, 917, 966, 996, 1021, 1037, 1055, 1059, 1067, 1094, 1119, 1127, 1135, 1151, 1173, 1185, 1188, 1192, 1199, 1224, 1240, 1253, 1272, 1295, 1313, 1314, 1362, 1380, 1397, 1398, 1408, 1413, 1423, 1436, 1468, 1484, 1488, 1490, 1492, 1495, 1496, 1508, 1508, 1509, 1545, 1606, 1620, 1633, 2651, 3031, 3038, 3040, 3049, 3050, 3054, 3062, 3090, 3094, 3125, 3127, 3129, 3137, 3145, 3164, 3175, 3478, 3612
Zero-point energy: 837 kJ/mol
Entropy at 298.15 K (vibrations below 60 cm^-1 counted as 60): 641.0 J/(mol K)
Rotational constants (GHz): 0.472, 0.194, 0.169